Relaxed molecules, calculated positions (nm). Atoms in no particular order

atom,x (nm),y (nm),z (nm)
H1,0.0693,0.1083,-0.2190
H2,-0.1994,0.0357,0.1512
C3,-0.0993,0.0401,0.1936
H4,-0.0676,0.1517,0.3881
H5,-0.1357,0.0118,-0.1150
C6,0.0171,0.0776,0.0996
O7,0.1512,-0.1102,0.1444
C8,-0.0624,0.1627,0.2801
O9,0.2090,0.0222,-0.0351
H10,0.0898,-0.0374,-0.3146
H11,-0.2109,-0.1184,-0.3118
H12,-0.0173,0.1433,0.0197
C13,0.0157,0.0262,-0.2657
H14,0.2037,-0.1806,0.1052
C15,0.0214,-0.1216,-0.0574
C16,0.0776,0.1616,0.2146
H17,-0.0501,0.0664,-0.3428
C18,-0.1452,-0.1626,-0.2369
C19,-0.0647,-0.0549,-0.1648
H20,0.2589,0.0768,0.0265
H21,-0.0775,-0.0529,0.2457
H22,-0.0784,-0.2322,-0.2880
H23,0.1477,0.1021,0.2729
C24,0.1007,-0.0324,0.0375
H25,-0.1191,0.2507,0.2503
H26,-0.0432,-0.1829,0.0056
H27,0.0930,-0.1890,-0.1058
H28,0.1224,0.2575,0.1893
H29,-0.2066,-0.2198,-0.1674

Bonds of each atom but hydrogen, with their lengths:
C3: H2 0.1088, C6 0.1542, C8 0.1545, H21 0.1088
C6: C3 0.1542, H12 0.1090, C16 0.1547, C24 0.1515
O7: H14 0.0962, C24 0.1415
C8: C3 0.1545, H4 0.1087, C16 0.1546, H25 0.1088
O9: H20 0.0963, C24 0.1414
C13: H1 0.1086, H10 0.1092, H17 0.1090, C19 0.1524
C15: C19 0.1530, C24 0.1525, H26 0.1091, H27 0.1096
C16: C6 0.1547, C8 0.1546, H23 0.1089, H28 0.1088
C18: H11 0.1090, C19 0.1526, H22 0.1092, H29 0.1090
C19: H5 0.1094, C13 0.1524, C15 0.1530, C18 0.1526
C24: C6 0.1515, O7 0.1415, O9 0.1414, C15 0.1525

SMILES: CC(C)CC(O)(O)C1CCC1

Atoms in the order of the SMILES: C13, C19, C18, C15, C24, O7, O9, C6, C16, C8, C3

atom,x (nm),y (nm),z (nm)
H1,0.2817,-0.1169,0.0311
H2,0.1610,-0.1483,0.2543
C3,-0.1788,-0.0102,0.0644
O4,-0.2390,-0.0339,0.1657
Cl5,-0.1594,0.1350,-0.3515
H6,0.2409,0.0545,0.0300
H7,-0.3016,-0.0339,-0.1133
H8,0.0394,-0.1747,0.0401
C9,-0.0332,0.0247,0.0281
H10,-0.0405,-0.0649,-0.1755
H11,-0.1115,0.2303,-0.1424
C12,0.0882,-0.0738,0.2225
C13,0.2055,-0.0448,0.0019
H14,0.1964,-0.0481,-0.1067
H15,-0.0059,0.1257,0.0597
H16,0.1235,0.0239,0.2560
H17,-0.0067,-0.0941,0.2717
N18,-0.2160,-0.0077,-0.0673
C19,-0.0822,0.0188,-0.1193
H20,0.0344,0.1671,-0.2227
C21,-0.0693,0.1467,-0.1976
C22,0.0730,-0.0752,0.0709

Bonds of each atom but hydrogen, with their lengths:
C3: O4 0.1202, C9 0.1541, N18 0.1369
O4: C3 0.1202
Cl5: C21 0.1787
C9: C3 0.1541, H15 0.1093, C19 0.1554, C22 0.1520
C12: H2 0.1089, H16 0.1091, H17 0.1088, C22 0.1524
C13: H1 0.1089, H6 0.1091, H14 0.1090, C22 0.1525
N18: C3 0.1369, H7 0.1006, C19 0.1460
C19: C9 0.1554, H10 0.1091, N18 0.1460, C21 0.1505
C21: Cl5 0.1787, H11 0.1087, C19 0.1505, H20 0.1086
C22: H8 0.1094, C9 0.1520, C12 0.1524, C13 0.1525

Double bond: C3=O4

SMILES: CC(C)[C@@H]1C(=O)N[C@H]1CCl

Atoms in the order of the SMILES: C12, C22, C13, C9, C3, O4, N18, C19, C21, Cl5